## Geometry and vibrations (computed, gas phase, Å, at the energy minimum)

### Nc1cc(S(=O)(=O)[C@]2(Sc3nnns3)C[C@@H]2C=O)cnn1, C9H8N6O3S3

Harmonic vibrations (cm^-1): 20, 35, 49, 56, 58, 69, 80, 144, 150, 184, 200, 212, 218, 240, 264, 274, 298, 318, 349, 369, 388, 413, 439, 452, 474, 496, 531, 534, 553, 572, 589, 614, 626, 648, 663, 720, 730, 751, 794, 842, 900, 908, 918, 919, 933, 972, 1004, 1025, 1028, 1047, 1082, 1094, 1105, 1122, 1147, 1155, 1170, 1193, 1235, 1251, 1291, 1320, 1355, 1379, 1385, 1432, 1435, 1471, 1478, 1578, 1626, 1661, 1766, 3006, 3142, 3199, 3209, 3216, 3246, 3575, 3691
Zero-point energy: 117.4 kcal/mol
Entropy at 298.15 K (vibrations below 60 cm^-1 counted as 60): 601.6 J/(mol K)
Rotational constants (GHz): 0.350, 0.265, 0.231

29
Nc1cc(S(=O)(=O)[C@]2(Sc3nnns3)C[C@@H]2C=O)cnn1 C9H8N6O3S3
H -3.472 -1.074 -0.596
O 2.199 -0.453 2.366
N 0.035 0.203 -1.894
C 1.326 -0.021 -1.851
H 2.457 3.167 0.606
O 0.038 0.724 2.750
H 1.477 2.824 2.120
H -1.790 -0.219 1.028
N -1.001 -3.035 -0.674
S 1.838 -1.042 -3.115
H 0.381 2.637 -0.794
N -0.531 -0.442 -2.948
N 0.254 -1.118 -3.687
N 0.274 -3.177 -0.317
H 1.881 -2.444 0.730
N -3.041 -1.982 -0.576
C 0.841 -2.287 0.485
C 0.128 -1.192 0.986
C -1.729 -2.022 -0.194
C 1.349 1.247 0.584
C 1.624 2.655 1.062
H -0.964 2.820 1.958
S 0.966 0.071 1.873
H -3.250 -2.564 -1.370
C 0.396 2.384 0.256
O -1.974 2.270 0.305
C -0.954 2.491 0.910
S 2.438 0.630 -0.675
C -1.196 -1.049 0.672

### O=[N+]([O-])c1cccc(/C=C\Oc2ccccc2)c1, C14H11NO3

Harmonic vibrations (cm^-1): 19, 28, 36, 44, 86, 129, 164, 182, 208, 273, 310, 394, 405, 420, 427, 442, 488, 504, 533, 567, 596, 622, 682, 694, 703, 729, 747, 768, 783, 815, 825, 840, 880, 914, 935, 945, 947, 954, 982, 1002, 1002, 1016, 1018, 1044, 1087, 1101, 1107, 1125, 1172, 1185, 1188, 1228, 1261, 1288, 1319, 1324, 1345, 1353, 1385, 1443, 1472, 1492, 1518, 1530, 1589, 1622, 1641, 1647, 1665, 1707, 3174, 3181, 3187, 3194, 3196, 3204, 3206, 3210, 3216, 3240, 3268
Zero-point energy: 138.9 kcal/mol
Entropy at 298.15 K (vibrations below 60 cm^-1 counted as 60): 513.3 J/(mol K)
Rotational constants (GHz): 0.792, 0.209, 0.171

29
O=[N+]([O-])c1cccc(/C=C\Oc2ccccc2)c1 C14H11NO3
C -2.022 -1.393 1.976
C -1.406 -0.656 -0.694
H 0.969 0.877 -0.294
H -2.901 -2.537 3.556
H 4.223 0.998 -3.051
C -2.717 -0.469 4.097
C -1.732 0.968 2.427
H -1.884 -2.243 1.323
H -2.383 -1.112 -0.601
H -1.132 -1.396 -2.579
C 2.638 0.988 -1.614
C -1.611 -0.127 1.579
C 2.521 -0.191 -3.671
H -2.380 1.638 4.350
C 3.237 0.634 -2.813
H -1.391 1.935 2.088
C -2.284 0.790 3.687
C 1.377 0.560 -1.238
O 4.505 2.208 -1.024
N 3.379 1.864 -0.693
C 0.661 -0.278 -2.101
H 0.710 -1.282 -3.996
C -2.582 -1.553 3.240
C -0.670 -0.802 -1.803
H -3.147 -0.602 5.078
O -1.016 0.110 0.359
C 1.255 -0.638 -3.319
H 2.954 -0.486 -4.616
O 2.829 2.195 0.346

### NCCS[C@H]1CO[C@H](Sc2ccccc2)[C@H]1S, C12H17NOS3

Harmonic vibrations (cm^-1): 31, 41, 54, 64, 72, 84, 117, 136, 177, 180, 208, 228, 231, 235, 263, 271, 295, 314, 377, 410, 415, 417, 441, 514, 572, 623, 682, 710, 717, 739, 755, 762, 778, 787, 856, 862, 869, 903, 935, 949, 976, 984, 993, 1010, 1016, 1026, 1031, 1045, 1049, 1091, 1096, 1099, 1114, 1124, 1160, 1175, 1196, 1210, 1232, 1244, 1266, 1276, 1304, 1306, 1310, 1311, 1320, 1338, 1343, 1392, 1427, 1470, 1473, 1512, 1516, 1516, 1618, 1629, 1660, 2678, 3001, 3040, 3047, 3050, 3080, 3088, 3108, 3118, 3120, 3181, 3186, 3197, 3207, 3212, 3500, 3585
Zero-point energy: 172.0 kcal/mol
Entropy at 298.15 K (vibrations below 60 cm^-1 counted as 60): 573.9 J/(mol K)
Rotational constants (GHz): 0.381, 0.374, 0.247

34
NCCS[C@H]1CO[C@H](Sc2ccccc2)[C@H]1S C12H17NOS3
H 0.593 -3.277 1.269
H 2.127 -0.601 -2.822
H 2.553 2.388 1.868
C -0.079 1.272 -2.562
C 1.066 2.590 0.337
H 0.770 -1.534 1.470
C 0.672 1.545 2.475
S -0.817 -1.163 -3.473
H -1.424 -0.030 -1.435
S 0.946 -2.266 -0.812
H -1.682 -2.928 0.308
H 2.715 0.293 -1.396
O 1.334 1.292 -2.531
H -2.143 1.521 0.582
H -1.496 -3.118 2.725
H 1.722 3.078 -0.369
H 0.651 -0.002 -0.233
S -0.798 2.698 -1.674
C -1.118 1.707 0.873
C -0.254 2.327 -0.032
H -0.425 1.436 -3.585
C -1.221 -2.161 0.940
H -2.646 -2.024 2.400
H -1.503 -1.189 0.531
C 1.526 2.194 1.588
H -0.803 -2.322 -2.799
C 1.844 0.067 -2.005
C 0.288 -2.308 0.872
H -1.313 0.797 2.808
C 0.703 -0.520 -1.191
N -1.652 -2.196 2.336
C -0.653 1.310 2.122
H 1.036 1.227 3.443
C -0.517 -0.104 -2.027